## Deprotonation enthalpies (calculated, gas phase, 298.15 K, from a machine-learned potential, ±0.5 kcal/mol)

### CC(=O)NCOC(=O)OCF

ion formed	atom	deprotonation enthalpy (kcal/mol)
CC(=O)[N-]COC(=O)OCF	N	347.4
[CH2-]C(=O)NCOC(=O)OCF	C	364.4

### CC(=O)NC(C)N=O

ion formed	atom	deprotonation enthalpy (kcal/mol)
CC(=O)[N-]C(C)N=O	N	351.2
[CH2-]C(=O)NC(C)N=O	C	369.7